Bond dissociation enthalpy by substituent (computed, isolated molecules, 298.15 K, ±0.5 kcal/mol)

substituent	molecule	product	bond dissociation enthalpy (kcal/mol)
mercapto	NCCCCCS	[CH2]CCN + [CH2]CS	87.9
methoxy	COCCCCCN	[CH2]COC + [CH2]CCN	89.4
carbamoyl	NCCCCCC(N)=O	[CH2]CCN + [CH2]CC(N)=O	90.4
cyano	N#CCCCCCN	[CH2]CC#N + [CH2]CCN	90.6
phosphono	NCCCCCP(=O)(O)O	[CH2]CCN + [CH2]CP(=O)(O)O	94.7

substituent	molecule	product	bond dissociation enthalpy (kcal/mol)
hydroxy	O=C(CS)SCO	O=C([CH]S)SCO + [H]	81.7
H	CSC(=O)CS	CSC(=O)[CH]S + [H]	82.5
methoxymethyl	COCCSC(=O)CS	COCCSC(=O)[CH]S + [H]	82.6
carboxymethyl	O=C(O)CCSC(=O)CS	O=C(O)CCSC(=O)[CH]S + [H]	82.7
ethyl	CCCSC(=O)CS	CCCSC(=O)[CH]S + [H]	82.9

substituent	molecule	product	bond dissociation enthalpy (kcal/mol)
tert-butyl	CN(C)c1cccc(C(=O)NCC(C)(C)C)c1	CN(C)c1c[c]cc(C(=O)NCC(C)(C)C)c1 + [H]	112.3
acetoxy	CC(=O)OCNC(=O)c1cccc(N(C)C)c1	CC(=O)OCNC(=O)c1c[c]cc(N(C)C)c1 + [H]	112.5
trifluoromethyl	CN(C)c1cccc(C(=O)NCC(F)(F)F)c1	CN(C)c1c[c]cc(C(=O)NCC(F)(F)F)c1 + [H]	112.5
bromo	CN(C)c1cccc(C(=O)NCBr)c1	CN(C)c1c[c]cc(C(=O)NCBr)c1 + [H]	112.6
methylsulfonyl	CN(C)c1cccc(C(=O)NCS(C)(=O)=O)c1	CN(C)c1c[c]cc(C(=O)NCS(C)(=O)=O)c1 + [H]	112.7